## Effects of one substituent (computed, isolated molecules)

### Length of the C-C bond

substituent	molecule	length of the C-C bond (Å)
difluoromethyl	N=C(CC(F)F)C(F)F	1.507
bromo	N=C(CBr)C(F)F	1.506
formyl	N=C(CC=O)C(F)F	1.500
4-chlorophenyl	N=C(Cc1ccc(Cl)cc1)C(F)F	1.513
mercapto	N=C(CS)C(F)F	1.511

### Length of the C:O bond

substituent	molecule	length of the C:O bond (Å)
amino	Nc1cc(O)on1	1.330
trifluoromethyl	Oc1cc(C(F)(F)F)no1	1.336
carboxy	O=C(O)c1cc(O)on1	1.342
ethynyl	C#Cc1cc(O)on1	1.335
benzyl	Oc1cc(Cc2ccccc2)no1	1.333

### Length of the N-S bond

substituent	molecule	length of the N-S bond (Å)
ethynyl	C#CCNS(=O)(=O)CC(=O)OC	1.629
cyano	COC(=O)CS(=O)(=O)NCC#N	1.637
methylsulfonyl	COC(=O)CS(=O)(=O)NCS(C)(=O)=O	1.632
phenyl	COC(=O)CS(=O)(=O)NCc1ccccc1	1.624
acetoxy	COC(=O)CS(=O)(=O)NCOC(C)=O	1.641